## Bond strengths of CC(CCCO)C1CC1 (calculated, gas phase, 298.15 K, machine-learned potential, ±2 kJ/mol)

bond: radicals formed | bond dissociation enthalpy (kJ/mol)
C-H: CC(CCCO)C1[CH]C1 + hydrogen atom ([H]) | 454.0
C-H: CC(CCCO)[C]1CC1 + hydrogen atom ([H]) | 444.7
O-H: CC(CCC[O])C1CC1 + hydrogen atom ([H]) | 436.3
C-H: [CH2]C(CCCO)C1CC1 + hydrogen atom ([H]) | 425.7
C-H: CC([CH]CCO)C1CC1 + hydrogen atom ([H]) | 414.2
C-H: CC(C[CH]CO)C1CC1 + hydrogen atom ([H]) | 412.2
C-C: C[CH]CCCO + [CH]1CC1 | 405.3
C-H: C[C](CCCO)C1CC1 + hydrogen atom ([H]) | 400.6
C-H: CC(CC[CH]O)C1CC1 + hydrogen atom ([H]) | 397.4
C-O: [CH2]CCC(C)C1CC1 + hydroxyl radical ([OH]) | 393.0
C-C: [CH2]C(C)C1CC1 + [CH2]CO | 371.7
C-C: methyl radical ([CH3]) + OCCC[CH]C1CC1 | 362.3
C-C: C[CH]C1CC1 + [CH2]CCO | 359.2
C-C: [CH2]CC(C)C1CC1 + [CH2]O | 358.3